Computed isomers (isolated molecules, 298.15 K):

C12H15BO3 (±1.1 kJ/mol)

isomer	relative enthalpy (kJ/mol)
OB(O)[C@H]1C=CCC[C@H]1Oc1ccccc1	0.3
OB(O)[C@H]1C=CCC[C@@H]1Oc1ccccc1	0.0

C7H8O2S (±1.9 kJ/mol)

isomer	relative enthalpy (kJ/mol)
C#C[C@H](C=C)OC(=O)CS	242.9
COc1ccc([C@H]2CO2)s1	215.7
CC#CCC(=O)SCC=O	192.5
C[S@](=O)/C=C/c1ccco1	187.9
CC#C[C@H]1COC(=O)[C@@H]1S	147.6
CC(=O)Oc1cscc1C	0.0

C8H16F2N2OS (±1 kJ/mol)

isomer	relative enthalpy (kJ/mol)
CC(C)(CN)[C@H]1[C@H](F)[C@H](N)S[C@]1(O)F	3.0
CC(C)(CN)[C@H]1[C@H](F)[C@@H](N)S[C@@]1(O)F	2.3
CC(C)(CN)[C@H]1[C@H](F)[C@@H](N)S[C@]1(O)F	2.1
CC(C)(CN)[C@H]1[C@H](F)[C@H](N)S[C@@]1(O)F	0.0

C17H15N (±1.2 kJ/mol)

isomer	relative enthalpy (kJ/mol)
N#Cc1ccc([C@H]2C[C@H]2Cc2ccccc2)cc1	1.4
N#Cc1ccc([C@H]2C[C@@H]2Cc2ccccc2)cc1	0.0

C4H3N5O3 (±0.9 kJ/mol)

isomer	relative enthalpy (kJ/mol)
O=[N+]([O-])c1nncnc1/C=N\O	8.5
O=[N+]([O-])c1nncnc1/C=N/O	0.0

C7H9F3 (±1.9 kJ/mol)

isomer	relative enthalpy (kJ/mol)
CCCC=C=CC(F)(F)F	29.7
FC(F)(F)C/C=C/C1CC1	0.0

C6H12N2O3 (±0.9 kJ/mol)

isomer	relative enthalpy (kJ/mol)
NC(=O)[C@H]1C[C@H](NO)CCO1	2.8
NC(=O)[C@H]1C[C@@H](NO)CCO1	0.0

C9H16N8O3S (±1.3 kJ/mol)

isomer	relative enthalpy (kJ/mol)
C=C[C@H]1NNC[C@]1(CC/C(=N\O)c1nnn[nH]1)S(N)(=O)=O	4.3
C=C[C@H]1NNC[C@@]1(CC/C(=N\O)c1nnn[nH]1)S(N)(=O)=O	3.7
C=C[C@H]1NNC[C@@]1(CC/C(=N/O)c1nnn[nH]1)S(N)(=O)=O	0.5
C=C[C@H]1NNC[C@]1(CC/C(=N/O)c1nnn[nH]1)S(N)(=O)=O	0.0